Computed bonds broken and formed (gas phase, 298.15 K, bond dissociation enthalpies in kcal/mol, machine-learned potential, ±0.5 kcal/mol)

COC(=O)c1ccc(C=O)o1 + O (water) -> O=Cc1ccc(C(=O)O)o1 + CO (methanol): ΔH 5.3 kcal/mol
  broken: C-O in COC(=O)c1ccc(C=O)o1 100.6, O-H in O (water) 118.6
  formed: C-O in O=Cc1ccc(C(=O)O)o1 109.2, O-H in CO (methanol) 104.7